**Conformers (computed, isolated molecules, atoms numbered as in the SMILES, hydrogens last, ±0.4 kJ/mol)**

**C=C(/C=C/SC)C(C)(C)C**

conformer: shape | relative energy (kJ/mol)
1: C1-C2-C3-C4 38°; C3-C4-S5-C6 -146°; C1-C2-C7-C8 -5° | 0.0
2: C1-C2-C3-C4 43°; C3-C4-S5-C6 150°; C1-C2-C7-C8 114° | 3.1
3: C1-C2-C3-C4 -180°; C3-C4-S5-C6 -145°; C1-C2-C7-C8 -119° | 5.6

**C=C(/C=C\SC)C(C)(C)C**

1: C1-C2-C3-C4 -38°; C3-C4-S5-C6 -161°; C1-C2-C7-C8 124° | 0.0
2: C1-C2-C3-C4 -41°; C3-C4-S5-C6 -159°; C1-C2-C7-C8 123° | 0.1

**C=C(/C=C\SC)CC(C)=O**

1: C1-C2-C3-C4 38°; C3-C4-S5-C6 161°; C1-C2-C7-C8 -119°; C2-C7-C8-C9 52° | 0.0
2: C1-C2-C3-C4 173°; C3-C4-S5-C6 152°; C1-C2-C7-C8 112°; C2-C7-C8-C9 170° | 0.9
3: C1-C2-C3-C4 171°; C3-C4-S5-C6 177°; C1-C2-C7-C8 87°; C2-C7-C8-C9 47° | 5.8
4: C1-C2-C3-C4 172°; C3-C4-S5-C6 179°; C1-C2-C7-C8 15°; C2-C7-C8-C9 81° | 6.6

**C=C(/C=C\SC)CCl**

1: C1-C2-C3-C4 28°; C3-C4-S5-C6 164°; C1-C2-C7-Cl8 113° | 0.0
2: C1-C2-C3-C4 -27°; C3-C4-S5-C6 -163°; C1-C2-C7-Cl8 118° | 0.2
3: C1-C2-C3-C4 -179°; C3-C4-S5-C6 -179°; C1-C2-C7-Cl8 -1° | 2.6
4: C1-C2-C3-C4 167°; C3-C4-S5-C6 171°; C1-C2-C7-Cl8 108° | 4.0

**C=C(/C=C\SC)CF**

1: C1-C2-C3-C4 180°; C3-C4-S5-C6 -180°; C1-C2-C7-F8 0° | 0.0
2: C1-C2-C3-C4 27°; C3-C4-S5-C6 165°; C1-C2-C7-F8 120° | 1.2
3: C1-C2-C3-C4 177°; C3-C4-S5-C6 -160°; C1-C2-C7-F8 114° | 3.5
4: C1-C2-C3-C4 44°; C3-C4-S5-C6 27°; C1-C2-C7-F8 -119° | 11.4

**C=C(/C=C/SC)Oc1ccccc1**

1: C1-C2-C3-C4 -180°; C3-C4-S5-C6 -155°; C1-C2-O7-C8 0°; C2-O7-C8-C9 -91° | 0.0
2: C1-C2-C3-C4 -179°; C3-C4-S5-C6 164°; C1-C2-O7-C8 -4°; C2-O7-C8-C9 -84° | 0.1
3: C1-C2-C3-C4 178°; C3-C4-S5-C6 149°; C1-C2-O7-C8 2°; C2-O7-C8-C9 -99° | 0.4
4: C1-C2-C3-C4 175°; C3-C4-S5-C6 -172°; C1-C2-O7-C8 109°; C2-O7-C8-C9 -14° | 2.4